Bond dissociation enthalpy by substituent (computed, isolated molecules, 298.15 K, ±1.9 kJ/mol)

substituent: molecule | product | bond dissociation enthalpy (kJ/mol)
H: CC(=O)c1cccs1 | [CH3] + O=[C]c1cccs1 | 355.9
chloro: O=C(CCl)c1cccs1 | O=[C]c1cccs1 + [CH2]Cl | 332.0
4-(trifluoromethyl)phenyl: O=C(Cc1ccc(C(F)(F)F)cc1)c1cccs1 | O=[C]c1cccs1 + [CH2]c1ccc(C(F)(F)F)cc1 | 300.2
methylthio: CSCC(=O)c1cccs1 | [CH2]SC + O=[C]c1cccs1 | 320.6
carboxy: O=C(O)CC(=O)c1cccs1 | [CH2]C(=O)O + O=[C]c1cccs1 | 329.7
cyanomethyl: N#CCCC(=O)c1cccs1 | [CH2]CC#N + O=[C]c1cccs1 | 358.4
4-methylphenyl: Cc1ccc(CC(=O)c2cccs2)cc1 | [CH2]c1ccc(C)cc1 + O=[C]c1cccs1 | 301.1